**Calculated geometry and vibrations (gas phase, Å, at the energy minimum)**

**[SiH3]OCc1ccncc1, C6H9NOSi**

Frequencies (harmonic, cm-1): 30, 39, 105, 132, 196, 229, 358, 384, 482, 577, 676, 724, 736, 739, 810, 830, 865, 892, 961, 976, 980, 996, 1006, 1008, 1040, 1088, 1103, 1152, 1228, 1244, 1277, 1290, 1351, 1415, 1447, 1505, 1532, 1614, 1652, 2241, 2246, 2298, 2997, 3034, 3170, 3175, 3187, 3225
Zero-point energy: 86.1 kcal/mol
Entropy at 298.15 K (vibrations below 60 cm^-1 counted as 60): 401.0 J/(mol K)
Rotational constants (GHz): 4.869, 0.628, 0.562

18
[SiH3]OCc1ccncc1
Si -1.067 2.487 1.996
O -0.563 1.502 0.786
C -0.031 0.222 1.053
C 0.245 -0.519 -0.224
C -0.015 0.030 -1.470
C 0.266 -0.725 -2.605
N 0.774 -1.957 -2.577
C 1.021 -2.474 -1.369
C 0.778 -1.805 -0.179
H -2.144 1.838 2.771
H -1.553 3.713 1.351
H 0.047 2.789 2.918
H 0.899 0.312 1.623
H -0.733 -0.362 1.658
H -0.428 1.024 -1.554
H 0.070 -0.317 -3.588
H 1.434 -3.474 -1.356
H 1.001 -2.283 0.766

**C=C[C@H](CO)C[C@H](C=C)B(O)O, C8H15BO3**

Frequencies (harmonic, cm-1): 32, 49, 75, 78, 85, 93, 130, 201, 216, 223, 245, 287, 319, 337, 387, 406, 470, 482, 561, 609, 636, 656, 667, 713, 806, 866, 886, 931, 936, 951, 963, 994, 1027, 1032, 1035, 1052, 1065, 1100, 1126, 1146, 1159, 1206, 1224, 1255, 1266, 1302, 1320, 1324, 1335, 1364, 1373, 1388, 1429, 1448, 1459, 1466, 1493, 1524, 1679, 1690, 2993, 2998, 3020, 3029, 3045, 3107, 3118, 3137, 3138, 3159, 3230, 3230, 3823, 3854, 3866
Zero-point energy: 143.4 kcal/mol
Entropy at 298.15 K (vibrations below 60 cm^-1 counted as 60): 500.2 J/(mol K)
Rotational constants (GHz): 1.188, 0.565, 0.444

27
C=C[C@H](CO)C[C@H](C=C)B(O)O
C 1.838 1.978 -0.736
C 1.046 1.106 -1.358
C 0.927 -0.341 -0.986
C 1.301 -1.236 -2.159
O 0.391 -0.985 -3.224
C -0.484 -0.671 -0.483
C -0.862 0.085 0.794
C 0.040 -0.252 1.943
C 0.585 0.631 2.783
B -2.382 -0.112 1.203
O -2.812 0.028 2.491
O -3.304 -0.392 0.241
H 2.458 1.675 0.099
H 1.887 3.014 -1.042
H 0.428 1.435 -2.186
H 1.646 -0.551 -0.188
H 2.326 -1.021 -2.471
H 1.243 -2.283 -1.846
H 0.650 -1.518 -3.976
H -1.208 -0.450 -1.266
H -0.548 -1.749 -0.299
H -0.760 1.161 0.598
H 0.221 -1.311 2.113
H 0.446 1.696 2.641
H 1.194 0.314 3.617
H -2.078 0.199 3.087
H -4.189 -0.448 0.609

**C=C[C@H](CO)C[C@@H](C=C)B(O)O, C8H15BO3**

Frequencies (harmonic, cm-1): 49, 59, 82, 88, 114, 123, 155, 194, 210, 232, 267, 314, 331, 349, 379, 414, 455, 479, 519, 546, 562, 628, 676, 695, 783, 887, 912, 922, 939, 955, 962, 1013, 1022, 1025, 1034, 1058, 1064, 1092, 1104, 1116, 1174, 1200, 1240, 1248, 1273, 1308, 1313, 1321, 1330, 1356, 1387, 1396, 1412, 1454, 1457, 1465, 1495, 1522, 1680, 1693, 3016, 3019, 3024, 3031, 3065, 3071, 3131, 3132, 3140, 3143, 3230, 3233, 3844, 3853, 3894
Zero-point energy: 143.5 kcal/mol
Entropy at 298.15 K (vibrations below 60 cm^-1 counted as 60): 491.8 J/(mol K)
Rotational constants (GHz): 1.231, 0.622, 0.478

27
C=C[C@H](CO)C[C@@H](C=C)B(O)O
C -0.443 3.611 1.235
C -0.922 2.542 0.602
C -0.081 1.442 0.023
C -0.297 1.401 -1.481
O 0.660 0.508 -2.047
C -0.419 0.123 0.728
C 0.413 -1.097 0.298
C 0.252 -2.200 1.305
C 1.254 -2.801 1.950
B -0.000 -1.687 -1.113
O -1.316 -1.627 -1.492
O 0.836 -2.442 -1.893
H 0.622 3.753 1.367
H -1.099 4.366 1.641
H -1.997 2.428 0.493
H 0.973 1.680 0.197
H -0.164 2.403 -1.896
H -1.312 1.058 -1.700
H 0.480 0.419 -2.985
H -0.276 0.284 1.799
H -1.480 -0.097 0.581
H 1.471 -0.815 0.272
H -0.767 -2.523 1.500
H 2.282 -2.502 1.790
H 1.073 -3.599 2.655
H -1.468 -2.144 -2.285
H 1.726 -2.484 -1.544

**O=C(O)C(=O)CC(=O)c1ccccc1, C10H8O4**

Frequencies (harmonic, cm-1): 24, 39, 64, 83, 123, 151, 178, 264, 309, 389, 406, 416, 421, 464, 528, 586, 622, 625, 660, 694, 700, 745, 767, 789, 862, 872, 938, 968, 999, 1012, 1017, 1018, 1050, 1105, 1120, 1177, 1198, 1207, 1236, 1280, 1333, 1345, 1358, 1418, 1449, 1484, 1530, 1631, 1649, 1733, 1783, 1844, 3070, 3132, 3187, 3194, 3202, 3211, 3216, 3681
Zero-point energy: 102.3 kcal/mol
Entropy at 298.15 K (vibrations below 60 cm^-1 counted as 60): 464.7 J/(mol K)
Rotational constants (GHz): 1.882, 0.332, 0.324

22
O=C(O)C(=O)CC(=O)c1ccccc1
O 2.494 1.992 -1.088
C 2.515 2.466 0.013
O 2.993 3.671 0.304
C 2.015 1.702 1.246
O 2.192 2.182 2.341
C 1.337 0.391 0.982
C -0.029 0.677 0.374
O -0.442 1.818 0.346
C -0.829 -0.461 -0.149
C -0.380 -1.780 -0.069
C -1.165 -2.814 -0.565
C -2.397 -2.533 -1.144
C -2.848 -1.217 -1.226
C -2.069 -0.185 -0.729
H 2.906 3.779 1.265
H 1.935 -0.201 0.289
H 1.221 -0.150 1.920
H 0.576 -2.009 0.380
H -0.816 -3.834 -0.501
H -3.006 -3.337 -1.533
H -3.806 -1.001 -1.677
H -2.397 0.843 -0.781